Calculated electron affinities of radicals (isolated molecules, 298.15 K, ±0.02 eV)

radical	anion	electron affinity (eV)
[CH2]C(=O)Nc1cocc1C(F)(F)F	[CH2-]C(=O)Nc1cocc1C(F)(F)F	2.100
CC(=O)[N]c1cocc1C(F)(F)F	CC(=O)[N-]c1cocc1C(F)(F)F	2.843
[CH2]C(=O)Nc1cocc1C(N)=O	[CH2-]C(=O)Nc1cocc1C(N)=O	2.174
CC(=O)[N]c1cocc1C(N)=O	CC(=O)[N-]c1cocc1C(N)=O	3.119
CC(=O)Nc1cocc1C([NH])=O	CC(=O)Nc1cocc1C([NH-])=O	3.619
[CH2]C(=O)Nc1cocc1C1CC1	[CH2-]C(=O)Nc1cocc1C1CC1	1.780
CC(=O)[N]c1cocc1C1CC1	CC(=O)[N-]c1cocc1C1CC1	2.596
[CH2]C(=O)Nc1cocc1C=O	[CH2-]C(=O)Nc1cocc1C=O	1.891
CC(=O)[N]c1cocc1C=O	CC(=O)[N-]c1cocc1C=O	3.011